# Electron affinities of radicals, calculated (isolated molecules, 298.15 K, from a machine-learned potential, ±2 kJ/mol)

radical: anion | electron affinity (kJ/mol)
[CH2]C(=O)Nc1cc(OC(C)=O)[nH]n1: [CH2-]C(=O)Nc1cc(OC(C)=O)[nH]n1 | 175.3
CC(=O)Oc1cc([NH])[nH]n1: CC(=O)Oc1cc([NH-])[nH]n1 | 193.4
CC(=O)Oc1cc(C[O])n[nH]1: CC(=O)Oc1cc(C[O-])n[nH]1 | 193.4
[CH2]C(=O)Oc1cc(N)[nH]n1: [CH2-]C(=O)Oc1cc(N)[nH]n1 | 196.4
[CH2]C(=O)Oc1cc(NC(C)=O)[nH]n1: [CH2-]C(=O)Oc1cc(NC(C)=O)[nH]n1 | 203.4
[CH2]C(=O)Oc1cc(CO)[nH]n1: [CH2-]C(=O)Oc1cc(CO)[nH]n1 | 208.4
[CH2]C(=O)Nc1cc([N+](=O)[O-])[nH]n1: [CH2-]C(=O)Nc1cc([N+](=O)[O-])[nH]n1 | 215.0
[CH2]C(=O)Oc1cc(C=O)[nH]n1: [CH2-]C(=O)Oc1cc(C=O)[nH]n1 | 230.8
[CH2]C(=O)Nc1cc(OC(C)=O)n[nH]1: [CH2-]C(=O)Nc1cc(OC(C)=O)n[nH]1 | 236.6
[CH2]C(=O)Oc1cc(C#N)[nH]n1: [CH2-]C(=O)Oc1cc(C#N)[nH]n1 | 240.5
[CH2]C(=O)Oc1cc(C2CC2)n[nH]1: [CH2-]C(=O)Oc1cc(C2CC2)n[nH]1 | 247.1
CC(=O)OC1=N[N]C(N)=C1: CC(=O)Oc1cc(N)[n-]n1 | 247.5
CC(=O)[N]c1cc(OC(C)=O)[nH]n1: CC(=O)[N-]c1cc(OC(C)=O)[nH]n1 | 259.7
[CH2]C(=O)Oc1cc(NC(C)=O)n[nH]1: [CH2-]C(=O)Oc1cc(NC(C)=O)n[nH]1 | 259.9
[CH2]C(=O)Oc1cc(CO)n[nH]1: [CH2-]C(=O)Oc1cc(CO)n[nH]1 | 265.1
[CH2]C(=O)Nc1cc([N+](=O)[O-])n[nH]1: [CH2-]C(=O)Nc1cc([N+](=O)[O-])n[nH]1 | 267.1
[CH2]C(=O)Oc1cc(C(N)=O)n[nH]1: [CH2-]C(=O)Oc1cc(C(N)=O)n[nH]1 | 271.1
CC(=O)Oc1cc(C[O])[nH]n1: CC(=O)Oc1cc(C[O-])[nH]n1 | 272.4
CC(=O)OC1=CC(C2CC2)=N[N]1: CC(=O)Oc1cc(C2CC2)n[n-]1 | 285.3
CC(=O)NC1=N[N]C(OC(C)=O)=C1: CC(=O)Nc1cc(OC(C)=O)[n-]n1 | 285.6
CC(=O)NC1=CC(OC(C)=O)=N[N]1: CC(=O)Nc1cc(OC(C)=O)n[n-]1 | 285.6
[CH2]C(=O)Oc1cc(C#N)n[nH]1: [CH2-]C(=O)Oc1cc(C#N)n[nH]1 | 293.4
CC(=O)[N]c1cc(OC(C)=O)n[nH]1: CC(=O)[N-]c1cc(OC(C)=O)n[nH]1 | 302.8
CC(=O)[N]c1cc([N+](=O)[O-])[nH]n1: CC(=O)[N-]c1cc([N+](=O)[O-])[nH]n1 | 313.8
CC(=O)OC1=CC(CO)=N[N]1: CC(=O)Oc1cc(CO)n[n-]1 | 327.1
CC(=O)OC1=N[N]C(CO)=C1: CC(=O)Oc1cc(CO)[n-]n1 | 328.9
CC(=O)[N]c1cc([N+](=O)[O-])n[nH]1: CC(=O)[N-]c1cc([N+](=O)[O-])n[nH]1 | 347.2
CC(=O)OC1=CC(C(N)=O)=N[N]1: CC(=O)Oc1cc(C(N)=O)n[n-]1 | 351.8
CC(=O)NC1=CC([N+](=O)[O-])=N[N]1: CC(=O)Nc1cc([N+](=O)[O-])n[n-]1 | 366.2
CC(=O)NC1=N[N]C([N+](=O)[O-])=C1: CC(=O)Nc1cc([N+](=O)[O-])[n-]n1 | 366.2
CC(=O)OC1=N[N]C(C=O)=C1: CC(=O)Oc1cc(C=O)[n-]n1 | 367.0
CC(=O)OC1=CC(C#N)=N[N]1: CC(=O)Oc1cc(C#N)n[n-]1 | 377.7
CC(=O)OC1=N[N]C(C#N)=C1: CC(=O)Oc1cc(C#N)[n-]n1 | 377.8